## Conformers of OC[C@H]1N[C@@H](C(F)F)CCC[C@H]1CCCc1ccc(O)cc1S (computed, isolated molecules, atoms numbered as in the SMILES, hydrogens last, ±0.4 kJ/mol)

conformer	shape	energy above the lowest (kJ/mol)
1	H24-O1-C2-C3 177°; O1-C2-C3-N4 180°; N4-C5-C6-F7 65°; C11-C12-C13-C14 -58°; C12-C13-C14-C15 -173°	0.00
2	H24-O1-C2-C3 53°; O1-C2-C3-N4 -46°; N4-C5-C6-F7 -63°; C11-C12-C13-C14 -154°; C12-C13-C14-C15 174°; hydrogen bond O1-H···N4 2.23 Å	0.04
3	H24-O1-C2-C3 -66°; O1-C2-C3-N4 176°; N4-C5-C6-F7 -54°; C11-C12-C13-C14 -69°; C12-C13-C14-C15 -68°	4.31
4	H24-O1-C2-C3 -172°; O1-C2-C3-N4 180°; N4-C5-C6-F7 176°; C11-C12-C13-C14 -56°; C12-C13-C14-C15 -175°	4.70
5	H24-O1-C2-C3 168°; O1-C2-C3-N4 -63°; N4-C5-C6-F7 69°; C11-C12-C13-C14 -87°; C12-C13-C14-C15 61°	5.41